## Conformers (computed, gas phase, atoms numbered as in the SMILES, hydrogens last, machine-learned potential, ±0.4 kJ/mol)

### C=CO[C@H](/C=C/C)[Si](C)(C)C

conformer	shape	ΔE (kJ/mol)
1	C1-C2-O3-C4 5°; C2-O3-C4-C5 -79°; O3-C4-C5-C6 -14°; O3-C4-Si8-C9 -61°	0.0
2	C1-C2-O3-C4 178°; C2-O3-C4-C5 -74°; O3-C4-C5-C6 -12°; O3-C4-Si8-C9 -61°	2.9
3	C1-C2-O3-C4 179°; C2-O3-C4-C5 -68°; O3-C4-C5-C6 135°; O3-C4-Si8-C9 -174°	4.5
4	C1-C2-O3-C4 -4°; C2-O3-C4-C5 -142°; O3-C4-C5-C6 -9°; O3-C4-Si8-C9 177°	7.4

### Cc1cc(CO)cc(C#N)n1

conformer	shape	ΔE (kJ/mol)
1	C3-C4-C5-O6 0°; C4-C5-O6-H18 180°	0.0
2	C3-C4-C5-O6 -150°; C4-C5-O6-H18 66°	0.8
3	C3-C4-C5-O6 -178°; C4-C5-O6-H18 -179°	1.4

### C#C[C@H]1CN1

conformer	shape	ΔE (kJ/mol)
1	differs in other angles	0.0
2	differs in other angles	5.4

### O/N=C\n1cccn1

conformer	shape	ΔE (kJ/mol)
1	H9-O1-N2-C3 180°; N2-C3-N4-C5 0°	0.0
2	H9-O1-N2-C3 0°; N2-C3-N4-C5 180°; hydrogen bond O1-H···N8 1.79 Å	6.7
3	H9-O1-N2-C3 -180°; N2-C3-N4-C5 -180°	26.1

### FC(F)(F)O/N=C/C=C/[C@H]1CO1

conformer	shape	ΔE (kJ/mol)
1	F1-C2-O5-N6 61°; C2-O5-N6-C7 179°; N6-C7-C8-C9 179°; C8-C9-C10-C11 150°	0.0
2	F1-C2-O5-N6 60°; C2-O5-N6-C7 -180°; N6-C7-C8-C9 -179°; C8-C9-C10-C11 -68°	1.9
3	F1-C2-O5-N6 180°; C2-O5-N6-C7 -179°; N6-C7-C8-C9 21°; C8-C9-C10-C11 152°	12.1
4	F1-C2-O5-N6 -179°; C2-O5-N6-C7 -179°; N6-C7-C8-C9 10°; C8-C9-C10-C11 -69°	12.6
5	F1-C2-O5-N6 -62°; C2-O5-N6-C7 178°; N6-C7-C8-C9 2°; C8-C9-C10-C11 150°	12.8

### FC(F)(F)O/N=C\C=C/[C@H]1CO1

conformer	shape	ΔE (kJ/mol)
1	F1-C2-O5-N6 61°; C2-O5-N6-C7 180°; N6-C7-C8-C9 -177°; C8-C9-C10-C11 149°	0.0
2	F1-C2-O5-N6 -179°; C2-O5-N6-C7 -180°; N6-C7-C8-C9 -180°; C8-C9-C10-C11 -79°	0.8